Relaxed molecules, calculated positions (Å). Atoms in the order of the SMILES, hydrogens last

atom x y z
N1 0.406 2.909 1.250
C2 0.207 1.788 1.451
C3 -0.030 0.358 1.658
C4 0.540 -0.475 0.509
C5 -0.078 -0.129 -0.830
N6 0.506 -0.947 -1.856
O7 -1.487 -0.303 -0.662
H8 -1.103 0.199 1.737
H9 0.430 0.069 2.602
H10 1.617 -0.339 0.435
H11 0.345 -1.529 0.718
H12 0.131 0.914 -1.078
H13 0.243 -1.915 -1.728
H14 0.206 -0.659 -2.777
H15 -1.933 0.058 -1.430

SMILES: N#CCC[C@@H](N)O


atom x y z
C1 1.802 -1.618 2.463
C2 1.089 -0.761 2.004
C3 0.235 0.237 1.377
C4 -0.001 -0.045 -0.093
N5 0.456 -1.018 -0.769
C6 -0.883 0.960 -0.797
C7 -1.148 0.750 -2.258
O8 -1.339 1.888 -0.162
H9 2.428 -2.357 2.897
H10 -0.731 0.293 1.880
H11 0.670 1.233 1.474
H12 1.033 -1.621 -0.177
H13 -0.208 0.743 -2.806
H14 -1.605 -0.225 -2.416
H15 -1.797 1.542 -2.617

SMILES: C#CCC(=N)C(C)=O


atom x y z
C1 -1.668 -0.088 -0.807
C2 -1.623 -0.188 0.690
O3 -2.553 0.104 1.408
C4 -0.349 -0.732 1.324
O5 0.788 -0.646 0.485
C6 1.318 0.610 0.400
C7 2.033 0.990 -0.659
S8 2.352 0.017 -2.076
H9 -2.656 0.234 -1.117
H10 -1.425 -1.055 -1.249
H11 -0.911 0.614 -1.159
H12 -0.185 -0.218 2.273
H13 -0.503 -1.791 1.528
H14 1.161 1.261 1.251
H15 2.481 1.971 -0.668
H16 1.740 -1.083 -1.623

SMILES: CC(=O)CO/C=C\S